# Calculated reaction energies (isolated molecules, 298.15 K, from a machine-learned potential, ±0.6 kcal/mol)

| reaction | type | reaction enthalpy (kcal/mol) |
| --- | --- | --- |
| CCN(N)c1ocnc1Cl + Cl ⇌ CCN(N)c1cnco1 + ClCl | reverse of the chlorination of the aromatic ring | 24.9 |